Conformers of C=C(C)C/C(C=O)=N/C (computed, gas phase, atoms numbered as in the SMILES, hydrogens last, machine-learned potential, ±0.004 eV)

{"conformer": "1", "shape": "C1-C2-C4-C5 101°; C2-C4-C5-C6 -81°; C4-C5-C6-O7 -19°", "energy_above_the_lowest_ev": 0.000}
{"conformer": "2", "shape": "C1-C2-C4-C5 -101°; C2-C4-C5-C6 82°; C4-C5-C6-O7 16°", "energy_above_the_lowest_ev": 0.000}
{"conformer": "3", "shape": "C1-C2-C4-C5 112°; C2-C4-C5-C6 -67°; C4-C5-C6-O7 155°", "energy_above_the_lowest_ev": 0.013}
{"conformer": "4", "shape": "C1-C2-C4-C5 -16°; C2-C4-C5-C6 -65°; C4-C5-C6-O7 161°", "energy_above_the_lowest_ev": 0.025}
{"conformer": "5", "shape": "C1-C2-C4-C5 113°; C2-C4-C5-C6 93°; C4-C5-C6-O7 3°", "energy_above_the_lowest_ev": 0.050}